Calculated electron affinities of radicals (gas phase, 298.15 K, from a machine-learned potential, ±1.9 kJ/mol):

radical: anion | electron affinity (kJ/mol)
[O]C(=O)c1ncco1: O=C([O-])c1ncco1 | 376